**Computed enthalpies of isomers (isolated molecules, 298.15 K, ±0.5 kcal/mol)**

**C6H9BN2O4**

isomer: enthalpy above the lowest of these (kcal/mol)
- C=COB(O)c1nc(OCC)no1: 50.3
- O=C(CCO)c1cn[nH]c1B(O)O: 1.2
- O=Cc1[nH]cnc1[C@@H](CO)B(O)O: 0.0

**C8H6O3**

- C#Cc1cocc1OC(C)=O: 65.0
- O=C1C=CC(=O)C([C@@H]2CO2)=C1: 59.6
- O=C=C(CC=O)c1ccco1: 54.3
- O=C(O)CC#Cc1ccco1: 52.9
- C#Cc1cc(C)oc1C(=O)O: 48.3
- O=CC(=O)Oc1ccccc1: 24.0
- O=C(O)C(=O)c1ccccc1: 4.0
- O=Cc1ccc(C(=O)O)cc1: 0.0